Calculated vibrations (isolated molecules, harmonic)

**CC(=O)OCC(=O)OC(C)=O, C6H8O5**

Vibrational wavenumbers, cm⁻¹: 19, 42, 56, 83, 94, 121, 148, 200, 289, 314, 325, 421, 460, 537, 569, 598, 605, 661, 754, 819, 862, 942, 1010, 1030, 1059, 1074, 1076, 1129, 1168, 1218, 1278, 1308, 1408, 1410, 1422, 1472, 1475, 1481, 1487, 1489, 1808, 1838, 1866, 3069, 3072, 3094, 3146, 3154, 3157, 3178, 3185
Zero-point energy: 374 kJ/mol
Entropy at 298.15 K (vibrations below 60 cm^-1 counted as 60): 458.8 J/(mol K)
Rotational constants (GHz): 2.843, 0.574, 0.533

**COC(=O)N1[C@H](S(C)(=O)=O)[C@H](OC)O[C@]1(OC)OCC(C)(C)C, C13H25NO8S**

Vibrational wavenumbers, cm⁻¹: 24, 34, 43, 49, 65, 76, 78, 84, 93, 112, 116, 131, 144, 150, 162, 178, 180, 192, 200, 214, 216, 252, 259, 265, 274, 284, 304, 310, 328, 339, 346, 355, 388, 416, 420, 433, 450, 474, 483, 487, 522, 609, 647, 662, 721, 742, 760, 780, 787, 836, 858, 940, 946, 952, 957, 964, 969, 975, 980, 985, 1045, 1049, 1051, 1054, 1092, 1097, 1117, 1152, 1160, 1177, 1183, 1187, 1189, 1200, 1213, 1228, 1243, 1252, 1262, 1274, 1292, 1293, 1311, 1323, 1333, 1350, 1372, 1377, 1396, 1400, 1406, 1413, 1425, 1438, 1452, 1464, 1479, 1484, 1485, 1489, 1490, 1493, 1497, 1500, 1502, 1505, 1509, 1512, 1517, 1520, 1525, 1531, 1810, 3004, 3014, 3023, 3027, 3030, 3034, 3049, 3069, 3072, 3078, 3096, 3100, 3104, 3109, 3109, 3114, 3119, 3131, 3132, 3154, 3162, 3165, 3174, 3184, 3216
Zero-point energy: 1044 kJ/mol
Entropy at 298.15 K (vibrations below 60 cm^-1 counted as 60): 727.7 J/(mol K)
Rotational constants (GHz): 0.284, 0.212, 0.194

**COC(=O)N1[C@H](S(C)(=O)=O)[C@H](OC)O[C@@]1(OC)OCC(C)(C)C, C13H25NO8S**

Vibrational wavenumbers, cm⁻¹: 18, 31, 38, 51, 64, 75, 80, 90, 102, 112, 126, 133, 141, 149, 160, 171, 188, 192, 205, 211, 220, 229, 239, 263, 264, 270, 300, 308, 326, 335, 343, 347, 396, 410, 413, 444, 466, 485, 498, 502, 537, 606, 644, 674, 712, 742, 780, 784, 802, 833, 843, 943, 946, 955, 956, 959, 965, 978, 979, 1001, 1035, 1045, 1052, 1078, 1084, 1086, 1129, 1137, 1160, 1181, 1185, 1185, 1188, 1194, 1222, 1227, 1239, 1245, 1249, 1263, 1278, 1301, 1311, 1326, 1328, 1346, 1378, 1383, 1397, 1399, 1401, 1411, 1424, 1436, 1459, 1470, 1484, 1484, 1487, 1492, 1492, 1494, 1497, 1498, 1502, 1503, 1509, 1512, 1515, 1520, 1522, 1528, 1791, 2981, 3024, 3024, 3025, 3029, 3033, 3059, 3063, 3066, 3088, 3096, 3101, 3101, 3103, 3108, 3110, 3114, 3120, 3146, 3150, 3163, 3165, 3172, 3182, 3190
Zero-point energy: 1044 kJ/mol
Entropy at 298.15 K (vibrations below 60 cm^-1 counted as 60): 727.6 J/(mol K)
Rotational constants (GHz): 0.354, 0.193, 0.155

**COC(=O)[C@H]1CC[C@H]([Si](C)(C)C)C[C@H]1C(=O)N[C@@]1(C)CCCCS1, C18H33NO3SSi**

Vibrational wavenumbers, cm⁻¹: 11, 20, 21, 32, 39, 68, 82, 85, 120, 125, 135, 141, 151, 153, 160, 164, 171, 175, 191, 195, 197, 205, 241, 256, 257, 273, 276, 295, 307, 331, 345, 350, 370, 386, 405, 412, 420, 451, 458, 496, 507, 578, 613, 630, 651, 657, 669, 675, 695, 698, 700, 726, 764, 772, 787, 802, 805, 838, 845, 859, 860, 871, 890, 895, 904, 910, 920, 942, 955, 975, 986, 1010, 1020, 1037, 1052, 1068, 1093, 1097, 1111, 1112, 1125, 1151, 1174, 1185, 1198, 1202, 1218, 1220, 1225, 1246, 1257, 1264, 1282, 1286, 1287, 1287, 1294, 1295, 1301, 1329, 1332, 1334, 1348, 1370, 1379, 1386, 1387, 1395, 1399, 1403, 1411, 1458, 1460, 1461, 1470, 1471, 1472, 1477, 1477, 1479, 1480, 1486, 1492, 1493, 1497, 1501, 1502, 1507, 1516, 1570, 1738, 1761, 2978, 2993, 3009, 3013, 3024, 3024, 3026, 3028, 3030, 3033, 3035, 3037, 3040, 3046, 3063, 3067, 3069, 3074, 3084, 3093, 3101, 3105, 3106, 3107, 3108, 3108, 3109, 3111, 3118, 3150, 3171, 3183, 3552
Zero-point energy: 1295 kJ/mol
Entropy at 298.15 K (vibrations below 60 cm^-1 counted as 60): 755.1 J/(mol K)
Rotational constants (GHz): 0.298, 0.118, 0.093

**COC(=O)[C@H]1CC[C@H]([Si](C)(C)C)C[C@@H]1C(=O)N[C@]1(C)CCCCS1, C18H33NO3SSi**

Vibrational wavenumbers, cm⁻¹: 15, 18, 19, 31, 40, 50, 72, 88, 100, 117, 130, 143, 148, 156, 160, 162, 167, 174, 181, 190, 196, 203, 218, 242, 257, 262, 271, 280, 317, 317, 337, 351, 358, 369, 389, 407, 424, 442, 449, 480, 493, 534, 575, 623, 627, 676, 693, 698, 699, 710, 733, 737, 761, 765, 777, 788, 804, 826, 852, 860, 861, 875, 882, 892, 910, 920, 929, 944, 974, 976, 994, 1018, 1026, 1036, 1055, 1069, 1096, 1101, 1110, 1111, 1136, 1147, 1151, 1181, 1184, 1197, 1206, 1219, 1220, 1231, 1251, 1269, 1286, 1287, 1287, 1290, 1292, 1295, 1304, 1328, 1334, 1346, 1358, 1374, 1378, 1382, 1386, 1398, 1400, 1406, 1410, 1459, 1461, 1462, 1471, 1471, 1472, 1477, 1478, 1478, 1485, 1487, 1492, 1493, 1496, 1499, 1501, 1506, 1515, 1561, 1743, 1771, 2969, 3013, 3013, 3024, 3025, 3025, 3025, 3029, 3033, 3035, 3036, 3041, 3041, 3061, 3063, 3065, 3068, 3075, 3080, 3085, 3086, 3102, 3105, 3106, 3107, 3109, 3110, 3112, 3117, 3146, 3171, 3182, 3593
Zero-point energy: 1294 kJ/mol
Entropy at 298.15 K (vibrations below 60 cm^-1 counted as 60): 764.3 J/(mol K)
Rotational constants (GHz): 0.320, 0.107, 0.087